**Calculated conformers of CC(=O)C[C@@](C)(CS)c1nsc(S(C)(=O)=O)c1S/C=N\O (isolated molecules, atoms numbered as in the SMILES, hydrogens last, ±0.4 kJ/mol)**

conformer: shape, energy above the lowest (kJ/mol)
- 1: C1-C2-C4-C5 -153°; C2-C4-C5-C6 176°; C4-C5-C7-S8 -55°; C5-C7-S8-H32 -78°; C4-C5-C9-N10 3°, 0.00
- 2: C1-C2-C4-C5 156°; C2-C4-C5-C6 65°; C4-C5-C7-S8 63°; C5-C7-S8-H32 70°; C4-C5-C9-N10 -4°, 0.02
- 3: C1-C2-C4-C5 68°; C2-C4-C5-C6 53°; C4-C5-C7-S8 173°; C5-C7-S8-H32 -84°; C4-C5-C9-N10 -58°, 12.51
- 4: C1-C2-C4-C5 75°; C2-C4-C5-C6 42°; C4-C5-C7-S8 -67°; C5-C7-S8-H32 80°; C4-C5-C9-N10 -13°, 18.12